Acidities (computed, isolated molecules, 298.15 K, from a machine-learned potential, ±2 kJ/mol)

Nc1ccc2cccnc2c1

ion formed           atom  deprotonation enthalpy (kJ/mol)
[NH-]c1ccc2cccnc2c1  N     1492.2

CSC1CC(Cl)OC1=O

ion formed          atom  deprotonation enthalpy (kJ/mol)
CS[C-]1CC(Cl)OC1=O  C     1453.0